Conformers, computed (isolated molecules, atoms numbered as in the SMILES, hydrogens last, machine-learned potential, ±0.1 kcal/mol):

C[C@@](Cl)(C(=O)O)C(=O)c1cccnn1:

conformer  shape                                                                       relative energy (kcal/mol)
1          C1-C2-C4-O5 77°; C2-C4-O6-H18 178°; C1-C2-C7-O8 10°; C2-C7-C9-C10 -175°     0.00
2          C1-C2-C4-O5 72°; C2-C4-O6-H18 -15°; C1-C2-C7-O8 10°; C2-C7-C9-C10 -180°     0.55
3          C1-C2-C4-O5 -22°; C2-C4-O6-H18 178°; C1-C2-C7-O8 105°; C2-C7-C9-C10 177°    0.68
4          C1-C2-C4-O5 158°; C2-C4-O6-H18 -178°; C1-C2-C7-O8 101°; C2-C7-C9-C10 -174°  0.92
5          C1-C2-C4-O5 8°; C2-C4-O6-H18 -177°; C1-C2-C7-O8 -104°; C2-C7-C9-C10 156°    3.12

N#CCC=C=CCC#N:

conformer  shape                                relative energy (kcal/mol)
1          C2-C3-C4-C5 122°; C5-C6-C7-C8 121°   0.00
2          C2-C3-C4-C5 120°; C5-C6-C7-C8 -123°  0.15

C=C/C=C/CN(C)C:

conformer  shape                                                   relative energy (kcal/mol)
1          C1-C2-C3-C4 180°; C3-C4-C5-N6 -126°; C4-C5-N6-C7 68°    0.00
2          C1-C2-C3-C4 180°; C3-C4-C5-N6 15°; C4-C5-N6-C7 -163°    0.85
3          C1-C2-C3-C4 -179°; C3-C4-C5-N6 115°; C4-C5-N6-C7 -174°  1.88
4          C1-C2-C3-C4 33°; C3-C4-C5-N6 -125°; C4-C5-N6-C7 68°     2.95
5          C1-C2-C3-C4 -33°; C3-C4-C5-N6 -124°; C4-C5-N6-C7 -171°  3.06

C=C/C=C\CN(C)C:

conformer  shape                                                  relative energy (kcal/mol)
1          C1-C2-C3-C4 179°; C3-C4-C5-N6 125°; C4-C5-N6-C7 -69°   0.00
2          C1-C2-C3-C4 -178°; C3-C4-C5-N6 -69°; C4-C5-N6-C7 -63°  1.05
3          C1-C2-C3-C4 -179°; C3-C4-C5-N6 104°; C4-C5-N6-C7 -64°  1.37
4          C1-C2-C3-C4 37°; C3-C4-C5-N6 144°; C4-C5-N6-C7 170°    2.68
5          C1-C2-C3-C4 51°; C3-C4-C5-N6 -128°; C4-C5-N6-C7 -170°  3.74